Conformers (computed, gas phase, atoms numbered as in the SMILES, hydrogens last, from a machine-learned potential, ±0.004 eV)

CC(C)(C)[C@@H]1CC[C@H]2S[C@@H](Nc3ccoc3)C[C@@H]2N1:

{"conformer": "1", "shape": "C1-C2-C5-C6 59°; S9-C10-N11-C12 -65°; C10-N11-C12-C13 173°; C2 on C5 equatorial; S9 on C8 equatorial; C17 on C18 equatorial", "delta_e_ev": 0.000}
{"conformer": "2", "shape": "C1-C2-C5-C6 60°; S9-C10-N11-C12 -154°; C10-N11-C12-C13 167°; C2 on C5 equatorial; S9 on C8 equatorial; C17 on C18 equatorial", "delta_e_ev": 0.031}
{"conformer": "3", "shape": "C1-C2-C5-C6 -52°; S9-C10-N11-C12 -156°; C10-N11-C12-C13 167°; C2 on C5 equatorial; S9 on C8 equatorial; C17 on C18 equatorial", "delta_e_ev": 0.059}
{"conformer": "4", "shape": "C1-C2-C5-C6 61°; S9-C10-N11-C12 -147°; C10-N11-C12-C13 -32°; C2 on C5 equatorial; S9 on C8 equatorial; C17 on C18 equatorial", "delta_e_ev": 0.100}

CC(C)(C)[C@@H]1CC[C@@H]2SCN[C@@H](S(=O)(=O)Nc3ccccc3N)[C@@H]21:

{"conformer": "1", "shape": "C1-C2-C5-C6 60°; N11-C12-S13-O14 -155°; C12-S13-N16-C17 83°; S13-N16-C17-C18 33°; C21-C22-N23-H49 0°", "delta_e_ev": 0.000}
{"conformer": "2", "shape": "C1-C2-C5-C6 -178°; N11-C12-S13-O14 -19°; C12-S13-N16-C17 80°; S13-N16-C17-C18 -113°; C21-C22-N23-H49 15°; hydrogen bond N23-H···O15 2.02 Å", "delta_e_ev": 0.029}
{"conformer": "3", "shape": "C1-C2-C5-C6 62°; N11-C12-S13-O14 -166°; C12-S13-N16-C17 -54°; S13-N16-C17-C18 -59°; C21-C22-N23-H49 -120°", "delta_e_ev": 0.078}
{"conformer": "4", "shape": "C1-C2-C5-C6 41°; N11-C12-S13-O14 -12°; C12-S13-N16-C17 163°; S13-N16-C17-C18 97°; C21-C22-N23-H49 -140°; hydrogen bond N23-H···O15 2.11 Å", "delta_e_ev": 0.093}
{"conformer": "5", "shape": "C1-C2-C5-C6 -175°; N11-C12-S13-O14 62°; C12-S13-N16-C17 85°; S13-N16-C17-C18 53°; C21-C22-N23-H49 -165°", "delta_e_ev": 0.155}